**Bond lengths and angles (computed, gas phase, atoms numbered as in the SMILES, hydrogens last)**

FC(F)[C@@H]1C[C@H]2CCCN[C@@]23CCCC[C@H]13:

| bond | length (Å) |
| --- | --- |
| F1-C2 | 1.365 |
| C2-F3 | 1.366 |
| C2-C4 | 1.507 |
| C4-C5 | 1.551 |
| C5-C6 | 1.526 |
| C6-C7 | 1.513 |
| C7-C8 | 1.543 |
| C8-C9 | 1.540 |
| C9-N10 | 1.479 |
| N10-C11 | 1.477 |
| C11-C12 | 1.540 |
| C12-C13 | 1.541 |
| C13-C14 | 1.541 |
| C14-C15 | 1.540 |
| C15-C16 | 1.515 |
| C16-C4 | 1.532 |
| C11-C6 | 1.540 |
| C16-C11 | 1.545 |
| C2-H17 | 1.088 |
| C4-H18 | 1.091 |
| C5-H19 | 1.089 |
| C5-H20 | 1.092 |
| C6-H21 | 1.093 |
| C7-H22 | 1.091 |
| C7-H23 | 1.092 |
| C8-H24 | 1.091 |
| C8-H25 | 1.092 |
| C9-H26 | 1.090 |
| C9-H27 | 1.096 |
| N10-H28 | 1.012 |
| C12-H29 | 1.089 |
| C12-H30 | 1.092 |
| C13-H31 | 1.093 |
| C13-H32 | 1.091 |
| C14-H33 | 1.091 |
| C14-H34 | 1.093 |
| C15-H35 | 1.090 |
| C15-H36 | 1.092 |
| C16-H37 | 1.095 |

| angle | value (degrees) |
| --- | --- |
| F1-C2-F3 | 106.6 |
| F1-C2-C4 | 110.5 |
| F3-C2-C4 | 108.8 |
| C2-C4-C5 | 114.1 |
| C2-C4-C16 | 113.5 |
| C5-C4-C16 | 99.8 |
| C4-C5-C6 | 100.5 |
| C5-C6-C7 | 129.1 |
| C5-C6-C11 | 106.4 |
| C7-C6-C11 | 110.3 |
| C6-C7-C8 | 103.5 |
| C7-C8-C9 | 115.1 |
| C8-C9-N10 | 114.0 |
| C9-N10-C11 | 108.8 |

FC(F)[C@@H]1C[C@@H]2CCNC[C@H]2CS1:

| bond | length (Å) |
| --- | --- |
| F1-C2 | 1.361 |
| C2-F3 | 1.356 |
| C2-C4 | 1.511 |
| C4-C5 | 1.524 |
| C5-C6 | 1.524 |
| C6-C7 | 1.526 |
| C7-C8 | 1.519 |
| C8-N9 | 1.457 |
| N9-C10 | 1.456 |
| C10-C11 | 1.525 |
| C11-C12 | 1.520 |
| C12-S13 | 1.806 |
| S13-C4 | 1.815 |
| C11-C6 | 1.529 |
| C2-H14 | 1.090 |
| C4-H15 | 1.093 |
| C5-H16 | 1.092 |
| C5-H17 | 1.094 |
| C6-H18 | 1.100 |
| C7-H19 | 1.093 |
| C7-H20 | 1.092 |
| C8-H21 | 1.089 |
| C8-H22 | 1.102 |
| N9-H23 | 1.011 |
| C10-H24 | 1.103 |
| C10-H25 | 1.091 |
| C11-H26 | 1.094 |
| C12-H27 | 1.091 |
| C12-H28 | 1.093 |

| angle | value (degrees) |
| --- | --- |
| F1-C2-F3 | 106.8 |
| F1-C2-C4 | 109.5 |
| F3-C2-C4 | 110.9 |
| C2-C4-C5 | 110.5 |
| C2-C4-S13 | 107.4 |
| C5-C4-S13 | 112.1 |
| C4-C5-C6 | 113.3 |
| C5-C6-C7 | 110.9 |
| C5-C6-C11 | 112.5 |
| C7-C6-C11 | 110.0 |
| C6-C7-C8 | 111.0 |
| C7-C8-N9 | 109.1 |
| C8-N9-C10 | 111.2 |
| N9-C10-C11 | 109.9 |

FC(F)[C@@H]1C[C@H]2CCNC[C@@H]2CS1:

| bond | length (Å) |
| --- | --- |
| F1-C2 | 1.357 |
| C2-F3 | 1.362 |
| C2-C4 | 1.509 |
| C4-C5 | 1.527 |
| C5-C6 | 1.536 |
| C6-C7 | 1.527 |
| C7-C8 | 1.523 |
| C8-N9 | 1.459 |
| N9-C10 | 1.453 |
| C10-C11 | 1.535 |
| C11-C12 | 1.539 |
| C12-S13 | 1.816 |
| S13-C4 | 1.810 |
| C11-C6 | 1.530 |
| C2-H14 | 1.089 |
| C4-H15 | 1.092 |
| C5-H16 | 1.091 |
| C5-H17 | 1.093 |
| C6-H18 | 1.095 |
| C7-H19 | 1.096 |
| C7-H20 | 1.093 |
| C8-H21 | 1.094 |
| C8-H22 | 1.090 |
| N9-H23 | 1.013 |
| C10-H24 | 1.095 |
| C10-H25 | 1.091 |
| C11-H26 | 1.097 |
| C12-H27 | 1.090 |
| C12-H28 | 1.091 |

| angle | value (degrees) |
| --- | --- |
| F1-C2-F3 | 106.9 |
| F1-C2-C4 | 111.1 |
| F3-C2-C4 | 109.3 |
| C2-C4-C5 | 112.9 |
| C2-C4-S13 | 109.0 |
| C5-C4-S13 | 111.3 |
| C4-C5-C6 | 113.6 |
| C5-C6-C7 | 109.8 |
| C5-C6-C11 | 112.2 |
| C7-C6-C11 | 110.6 |
| C6-C7-C8 | 112.1 |
| C7-C8-N9 | 113.0 |
| C8-N9-C10 | 110.9 |
| N9-C10-C11 | 115.4 |

FC(F)[C@@H]1C[C@H]2CCNC[C@H]2CS1:

| bond | length (Å) |
| --- | --- |
| F1-C2 | 1.357 |
| C2-F3 | 1.362 |
| C2-C4 | 1.511 |
| C4-C5 | 1.537 |
| C5-C6 | 1.529 |
| C6-C7 | 1.530 |
| C7-C8 | 1.518 |
| C8-N9 | 1.458 |
| N9-C10 | 1.454 |
| C10-C11 | 1.528 |
| C11-C12 | 1.535 |
| C12-S13 | 1.806 |
| S13-C4 | 1.827 |
| C11-C6 | 1.538 |
| C2-H14 | 1.090 |
| C4-H15 | 1.090 |
| C5-H16 | 1.091 |
| C5-H17 | 1.092 |
| C6-H18 | 1.093 |
| C7-H19 | 1.092 |
| C7-H20 | 1.092 |
| C8-H21 | 1.102 |
| C8-H22 | 1.089 |
| N9-H23 | 1.010 |
| C10-H24 | 1.091 |
| C10-H25 | 1.103 |
| C11-H26 | 1.092 |
| C12-H27 | 1.092 |
| C12-H28 | 1.089 |

| angle | value (degrees) |
| --- | --- |
| F1-C2-F3 | 106.6 |
| F1-C2-C4 | 110.4 |
| F3-C2-C4 | 109.6 |
| C2-C4-C5 | 110.6 |
| C2-C4-S13 | 106.8 |
| C5-C4-S13 | 112.6 |
| C4-C5-C6 | 112.0 |
| C5-C6-C7 | 114.0 |
| C5-C6-C11 | 109.8 |
| C7-C6-C11 | 111.2 |
| C6-C7-C8 | 112.8 |
| C7-C8-N9 | 108.3 |
| C8-N9-C10 | 110.3 |
| N9-C10-C11 | 110.9 |

FC(F)[C@@H]1C[C@@H]2CNCC[C@H]21:

| bond | length (Å) |
| --- | --- |
| F1-C2 | 1.363 |
| C2-F3 | 1.363 |
| C2-C4 | 1.498 |
| C4-C5 | 1.560 |
| C5-C6 | 1.543 |
| C6-C7 | 1.507 |
| C7-N8 | 1.470 |
| N8-C9 | 1.468 |
| C9-C10 | 1.536 |
| C10-C11 | 1.508 |
| C11-C4 | 1.542 |
| C11-C6 | 1.525 |
| C2-H12 | 1.090 |
| C4-H13 | 1.091 |
| C5-H14 | 1.087 |
| C5-H15 | 1.090 |
| C6-H16 | 1.093 |
| C7-H17 | 1.090 |
| C7-H18 | 1.100 |
| N8-H19 | 1.010 |
| C9-H20 | 1.089 |
| C9-H21 | 1.101 |
| C10-H22 | 1.091 |
| C10-H23 | 1.091 |
| C11-H24 | 1.096 |

| angle | value (degrees) |
| --- | --- |
| F1-C2-F3 | 106.6 |
| F1-C2-C4 | 110.9 |
| F3-C2-C4 | 109.8 |
| C2-C4-C5 | 119.0 |
| C2-C4-C11 | 118.8 |
| C5-C4-C11 | 86.6 |
| C4-C5-C6 | 85.9 |
| C5-C6-C7 | 131.7 |
| C5-C6-C11 | 87.8 |
| C7-C6-C11 | 110.8 |
| C6-C7-N8 | 103.9 |
| C7-N8-C9 | 115.0 |
| N8-C9-C10 | 112.0 |
| C9-C10-C11 | 104.1 |

FC(F)[C@@H]1C[C@H]2CNCC[C@@H]21:

| bond | length (Å) |
| --- | --- |
| F1-C2 | 1.363 |
| C2-F3 | 1.363 |
| C2-C4 | 1.498 |
| C4-C5 | 1.563 |
| C5-C6 | 1.543 |
| C6-C7 | 1.508 |
| C7-N8 | 1.470 |
| N8-C9 | 1.468 |
| C9-C10 | 1.537 |
| C10-C11 | 1.510 |
| C11-C4 | 1.549 |
| C11-C6 | 1.525 |
| C2-H12 | 1.089 |
| C4-H13 | 1.089 |
| C5-H14 | 1.089 |
| C5-H15 | 1.088 |
| C6-H16 | 1.093 |
| C7-H17 | 1.101 |
| C7-H18 | 1.090 |
| N8-H19 | 1.010 |
| C9-H20 | 1.089 |
| C9-H21 | 1.101 |
| C10-H22 | 1.091 |
| C10-H23 | 1.091 |
| C11-H24 | 1.096 |

| angle | value (degrees) |
| --- | --- |
| F1-C2-F3 | 106.8 |
| F1-C2-C4 | 109.8 |
| F3-C2-C4 | 110.0 |
| C2-C4-C5 | 112.9 |
| C2-C4-C11 | 114.5 |
| C5-C4-C11 | 86.3 |
| C4-C5-C6 | 87.1 |
| C5-C6-C7 | 132.0 |
| C5-C6-C11 | 87.8 |
| C7-C6-C11 | 110.6 |
| C6-C7-N8 | 103.7 |
| C7-N8-C9 | 115.1 |
| N8-C9-C10 | 112.1 |
| C9-C10-C11 | 104.0 |